## Enthalpies of isomers of C7H10OS (calculated, gas phase, 298.15 K, machine-learned potential, ±0.19 kcal/mol)

| isomer | ΔH relative to the lowest isomer listed (kcal/mol) |
| --- | --- |
| C=CC[C@@H]1C=C1[S@@](C)=O | 0.0 |
| C=CC[C@@H]1C=C1[S@](C)=O | 0.9 |